# Computed conformers of CO[C@@H]1[C@@H](P(C)C)Cc2ccc3nocc3c2[C@H]1P(C)C (gas phase, atoms numbered as in the SMILES, hydrogens last, machine-learned potential, ±0.4 kJ/mol)

conformer: shape | ΔE (kJ/mol)
- 1: C1-O2-C3-C4 -156°; C3-C4-P5-C6 -164°; C17-C18-P19-C20 -61° | 0.00
- 2: C1-O2-C3-C4 -157°; C3-C4-P5-C6 59°; C17-C18-P19-C20 -61° | 0.87
- 3: C1-O2-C3-C4 -152°; C3-C4-P5-C6 -170°; C17-C18-P19-C20 -59° | 2.64
- 4: C1-O2-C3-C4 73°; C3-C4-P5-C6 -46°; C17-C18-P19-C20 -162° | 6.17
- 5: C1-O2-C3-C4 -79°; C3-C4-P5-C6 -70°; C17-C18-P19-C20 34° | 10.33